Bond lengths and angles of COC(=O)/N=C\C=C\C1CC1 (computed, gas phase, atoms numbered as in the SMILES, hydrogens last):

| bond | length (Å) |
| --- | --- |
| C1-O2 | 1.431 |
| O2-C3 | 1.339 |
| C3=O4 | 1.205 |
| C3-N5 | 1.398 |
| N5=C6 | 1.278 |
| C6-C7 | 1.452 |
| C7=C8 | 1.343 |
| C8-C9 | 1.472 |
| C9-C10 | 1.515 |
| C10-C11 | 1.490 |
| C11-C9 | 1.513 |
| C1-H12 | 1.087 |
| C1-H13 | 1.084 |
| C1-H14 | 1.087 |
| C6-H15 | 1.088 |
| C7-H16 | 1.084 |
| C8-H17 | 1.085 |
| C9-H18 | 1.079 |
| C10-H19 | 1.080 |
| C10-H20 | 1.079 |
| C11-H21 | 1.080 |
| C11-H22 | 1.079 |

| angle | value (degrees) |
| --- | --- |
| C1-O2-C3 | 114.0 |
| O2-C3-O4 | 124.4 |
| O2-C3-N5 | 110.1 |
| O4-C3-N5 | 125.4 |
| C3-N5-C6 | 118.8 |
| N5-C6-C7 | 127.3 |
| C6-C7-C8 | 120.5 |
| C7-C8-C9 | 125.9 |
| C8-C9-C10 | 119.6 |
| C8-C9-C11 | 119.8 |
| C10-C9-C11 | 59.0 |
| C9-C10-C11 | 60.5 |
| C10-C11-C9 | 60.6 |